Tautomeric equilibria, calculated (gas phase, 298.15 K, ±2 kJ/mol)

tautomer A	tautomer B	ΔH (A to B) (kJ/mol)	ΔG (A to B) (kJ/mol)
C#CCNC(=S)NC(C)(C)C	C#CCN=C(S)NC(C)(C)C	35.7	39.0
C#CCNC(=S)NC(C)(C)C	C#CCNC(S)=NC(C)(C)C	48.5	50.5
NC(=O)c1cccc(OCCl)c1	N=C(O)c1cccc(OCCl)c1	48.6	49.7
N#CC(O)C(=O)OCC(F)(F)F	N#CC(=O)C(O)OCC(F)(F)F	76.5	75.1
N#CC(O)C(=O)OCC(F)(F)F	N#CC(O)=C(O)OCC(F)(F)F	78.9	80.3